Bond dissociation enthalpy by substituent, calculated (gas phase, 298.15 K, ±0.5 kcal/mol)

substituent,molecule,product,bond dissociation enthalpy (kcal/mol)
trifluoromethyl,C=CCC(C)(C)C(F)(F)F,C=CC[C](C)C(F)(F)F + [CH3],89.2
acetamido,C=CCC(C)(C)NC(C)=O,C=CC[C](C)NC(C)=O + [CH3],84.1
nitro,C=CCC(C)(C)[N+](=O)[O-],C=CC[C](C)[N+](=O)[O-] + [CH3],84.9
amino,C=CCC(C)(C)N,C=CC[C](C)N + [CH3],81.7
acetyl,C=CCC(C)(C)C(C)=O,C=CC[C](C)C(C)=O + [CH3],77.9
methylsulfonyl,C=CCC(C)(C)S(C)(=O)=O,C=CC[C](C)S(C)(=O)=O + [CH3],86.9
methoxycarbonyl,C=CCC(C)(C)C(=O)OC,C=CC[C](C)C(=O)OC + [CH3],80.5
phenyl,C=CCC(C)(C)c1ccccc1,C=CC[C](C)c1ccccc1 + [CH3],76.1
bromo,C=CCC(C)(C)Br,C=CC[C](C)Br + [CH3],88.6
fluoro,C=CCC(C)(C)F,C=CC[C](C)F + [CH3],91.3
formyl,C=CCC(C)(C)C=O,C=CC[C](C)C=O + [CH3],76.7
methoxy,C=CCC(C)(C)OC,C=CC[C](C)OC + [CH3],85.6
benzyl,C=CCC(C)(C)Cc1ccccc1,C=CC[C](C)Cc1ccccc1 + [CH3],86.7
carbamoyl,C=CCC(C)(C)C(N)=O,C=CC[C](C)C(N)=O + [CH3],81.3
mercapto,C=CCC(C)(C)S,C=CC[C](C)S + [CH3],82.9
chloro,C=CCC(C)(C)Cl,C=CC[C](C)Cl + [CH3],87.9
H,C=CCC(C)C,C=CC[CH]C + [CH3],88.8
carboxy,C=CCC(C)(C)C(=O)O,C=CC[C](C)C(=O)O + [CH3],80.1
acetoxy,C=CCC(C)(C)OC(C)=O,C=CC[C](C)OC(C)=O + [CH3],89.7
hydroxymethyl,C=CCC(C)(C)CO,C=CC[C](C)CO + [CH3],87.7

substituent,molecule,product,bond dissociation enthalpy (kcal/mol)
amino,NCS(=O)(=O)NC[N+](=O)[O-],N[CH]S(=O)(=O)NC[N+](=O)[O-] + [H],91.7
acetyl,CC(=O)CS(=O)(=O)NC[N+](=O)[O-],CC(=O)[CH]S(=O)(=O)NC[N+](=O)[O-] + [H],97.1
nitro,O=[N+]([O-])CNS(=O)(=O)C[N+](=O)[O-],O=[N+]([O-])[CH]S(=O)(=O)NC[N+](=O)[O-] + [H],101.0
trifluoromethyl,O=[N+]([O-])CNS(=O)(=O)CC(F)(F)F,O=[N+]([O-])CNS(=O)(=O)[CH]C(F)(F)F + [H],103.8
acetoxy,CC(=O)OCS(=O)(=O)NC[N+](=O)[O-],CC(=O)O[CH]S(=O)(=O)NC[N+](=O)[O-] + [H],98.1
methylsulfonyl,CS(=O)(=O)CS(=O)(=O)NC[N+](=O)[O-],CS(=O)(=O)[CH]S(=O)(=O)NC[N+](=O)[O-] + [H],103.4
ethyl,CCCS(=O)(=O)NC[N+](=O)[O-],CC[CH]S(=O)(=O)NC[N+](=O)[O-] + [H],99.9
carbamoyl,NC(=O)CS(=O)(=O)NC[N+](=O)[O-],NC(=O)[CH]S(=O)(=O)NC[N+](=O)[O-] + [H],97.2
acetamido,CC(=O)NCS(=O)(=O)NC[N+](=O)[O-],CC(=O)N[CH]S(=O)(=O)NC[N+](=O)[O-] + [H],96.1
H,CS(=O)(=O)NC[N+](=O)[O-],[CH2]S(=O)(=O)NC[N+](=O)[O-] + [H],104.2
methyl,CCS(=O)(=O)NC[N+](=O)[O-],C[CH]S(=O)(=O)NC[N+](=O)[O-] + [H],99.7
carboxy,O=C(O)CS(=O)(=O)NC[N+](=O)[O-],O=C(O)[CH]S(=O)(=O)NC[N+](=O)[O-] + [H],98.8
methoxy,COCS(=O)(=O)NC[N+](=O)[O-],CO[CH]S(=O)(=O)NC[N+](=O)[O-] + [H],94.6
fluoro,O=[N+]([O-])CNS(=O)(=O)CF,O=[N+]([O-])CNS(=O)(=O)[CH]F + [H],100.9
mercapto,O=[N+]([O-])CNS(=O)(=O)CS,O=[N+]([O-])CNS(=O)(=O)[CH]S + [H],92.1
aminomethyl,NCCS(=O)(=O)NC[N+](=O)[O-],NC[CH]S(=O)(=O)NC[N+](=O)[O-] + [H],99.3
benzyl,O=[N+]([O-])CNS(=O)(=O)CCc1ccccc1,O=[N+]([O-])CNS(=O)(=O)[CH]Cc1ccccc1 + [H],101.1
bromo,O=[N+]([O-])CNS(=O)(=O)CBr,O=[N+]([O-])CNS(=O)(=O)[CH]Br + [H],98.7
hydroxymethyl,O=[N+]([O-])CNS(=O)(=O)CCO,O=[N+]([O-])CNS(=O)(=O)[CH]CO + [H],99.2
vinyl,C=CCS(=O)(=O)NC[N+](=O)[O-],C=C[CH]S(=O)(=O)NC[N+](=O)[O-] + [H],87.3

substituent,molecule,product,bond dissociation enthalpy (kcal/mol)
cyclopropyl,CC(=O)OCOCC1CC1,CC(=O)OCO[CH]C1CC1 + [H],95.2
tert-butyl,CC(=O)OCOCC(C)(C)C,CC(=O)OCO[CH]C(C)(C)C + [H],96.9
isopropyl,CC(=O)OCOCC(C)C,CC(=O)OCO[CH]C(C)C + [H],96.7
methoxy,COCOCOC(C)=O,CO[CH]OCOC(C)=O + [H],98.0
methyl,CCOCOC(C)=O,C[CH]OCOC(C)=O + [H],96.3
cyano,CC(=O)OCOCC#N,CC(=O)OCO[CH]C#N + [H],91.5
carboxy,CC(=O)OCOCC(=O)O,CC(=O)OCO[CH]C(=O)O + [H],91.9
bromo,CC(=O)OCOCBr,CC(=O)OCO[CH]Br + [H],98.6
benzyl,CC(=O)OCOCCc1ccccc1,CC(=O)OCO[CH]Cc1ccccc1 + [H],96.0
methylthio,CSCOCOC(C)=O,CS[CH]OCOC(C)=O + [H],94.0
hydroxymethyl,CC(=O)OCOCCO,CC(=O)OCO[CH]CO + [H],97.3
nitro,CC(=O)OCOC[N+](=O)[O-],CC(=O)OCO[CH][N+](=O)[O-] + [H],96.2
H,COCOC(C)=O,[CH2]OCOC(C)=O + [H],97.0
formyl,CC(=O)OCOCC=O,CC(=O)OCO[CH]C=O + [H],85.1
acetoxy,CC(=O)OCOCOC(C)=O,CC(=O)O[CH]OCOC(C)=O + [H],98.7
trimethylsilyl,CC(=O)OCOC[Si](C)(C)C,CC(=O)OCO[CH][Si](C)(C)C + [H],91.8
ethyl,CCCOCOC(C)=O,CC[CH]OCOC(C)=O + [H],96.0
acetamido,CC(=O)NCOCOC(C)=O,CC(=O)N[CH]OCOC(C)=O + [H],96.9
acetyl,CC(=O)COCOC(C)=O,CC(=O)[CH]OCOC(C)=O + [H],87.2
ethynyl,C#CCOCOC(C)=O,C#C[CH]OCOC(C)=O + [H],86.0